Computed deprotonation enthalpies (isolated molecules, 298.15 K, ±3 kJ/mol)

C#Cc1cccc(Cc2ccccc2)c1N(C)C

ion formed: atom | deprotonation enthalpy (kJ/mol)
- [C-]#Cc1cccc(Cc2ccccc2)c1N(C)C: C | 1535

C#Cc1cccc(N(C)C)c1N(C)C

- [C-]#Cc1cccc(N(C)C)c1N(C)C: C | 1543